Geometry and vibrations of CC(C)(C)c1cccc(NCS(C)(=O)=O)c1, C12H19NO2S (calculated, gas phase, Å, at the energy minimum):

35
C12H19NO2S
C 3.0639 -1.0338 -0.9512
C 1.6150 -1.4626 -1.2079
C 1.2091 -2.5223 -0.1768
C 1.5392 -2.0927 -2.5963
C 0.6988 -0.2500 -1.0776
C -0.1063 0.2051 -2.1206
C -0.9267 1.3175 -1.9438
C -0.9643 1.9952 -0.7360
C -0.1763 1.5434 0.3252
N -0.1738 2.2182 1.5632
C -1.4292 2.5254 2.1831
S -2.1932 1.1158 3.0127
C -2.8000 0.0724 1.7228
O -3.3153 1.6143 3.7550
O -1.1298 0.4156 3.6817
C 0.6422 0.4328 0.1415
H 3.3776 -0.2826 -1.6762
H 3.7280 -1.8949 -1.0379
H 3.1870 -0.6131 0.0460
H 0.1838 -2.8524 -0.3465
H 1.2778 -2.1418 0.8415
H 1.8657 -3.3898 -0.2569
H 1.8529 -1.3941 -3.3722
H 2.2030 -2.9565 -2.6360
H 0.5306 -2.4363 -2.8267
H -0.1004 -0.2936 -3.0773
H -1.5347 1.6669 -2.7667
H -1.5811 2.8763 -0.6266
H 0.4413 1.7691 2.2280
H -1.3008 3.2380 2.9981
H -2.1491 2.9313 1.4775
H -3.2454 -0.7803 2.2311
H -1.9732 -0.2427 1.0916
H -3.5527 0.6109 1.1536
H 1.2364 0.0914 0.9806

Frequencies (harmonic, cm-1): 18, 33, 44, 64, 120, 150, 179, 207, 216, 231, 238, 272, 298, 308, 323, 330, 334, 339, 386, 388, 435, 457, 477, 496, 526, 537, 544, 655, 679, 696, 716, 730, 787, 801, 831, 892, 902, 906, 947, 951, 956, 963, 974, 988, 1000, 1014, 1048, 1054, 1111, 1142, 1147, 1166, 1195, 1227, 1244, 1246, 1272, 1307, 1319, 1337, 1352, 1355, 1369, 1401, 1401, 1430, 1442, 1453, 1460, 1462, 1488, 1490, 1495, 1510, 1513, 1525, 1527, 1558, 1639, 1656, 3029, 3030, 3034, 3056, 3075, 3104, 3106, 3111, 3112, 3115, 3117, 3150, 3163, 3166, 3174, 3181, 3197, 3220, 3550
Zero-point energy: 8.082 eV
Entropy at 298.15 K (vibrations below 60 cm^-1 counted as 60): 541.6 J/(mol K)
Rotational constants (GHz): 0.921, 0.257, 0.236